Enthalpies of isomers of C12H16ClN3O, calculated (gas phase, 298.15 K, ±0.012 eV)

isomer	relative enthalpy (eV)
NCc1cnc(Cl)c(O)c1/C=C/[C@@H]1CCCN1	0.015
NCc1cnc(Cl)c(O)c1/C=C\[C@@H]1CCCN1	0.000